Conformers, calculated (isolated molecules, atoms numbered as in the SMILES, hydrogens last, ±0.4 kJ/mol)

C=C/C=C(/CC(C)=O)C(=O)Cl:

conformer	shape	ΔE (kJ/mol)
1	C1-C2-C3-C4 -179°; C3-C4-C5-C6 123°; C4-C5-C6-C7 170°; C3-C4-C9-O10 -25°	0.00
2	C1-C2-C3-C4 179°; C3-C4-C5-C6 61°; C4-C5-C6-C7 84°; C3-C4-C9-O10 28°	6.87
3	C1-C2-C3-C4 180°; C3-C4-C5-C6 124°; C4-C5-C6-C7 173°; C3-C4-C9-O10 145°	8.16
4	C1-C2-C3-C4 -180°; C3-C4-C5-C6 121°; C4-C5-C6-C7 -176°; C3-C4-C9-O10 141°	8.22

C=C/C=C(\CC(C)=O)C(=O)Cl:

conformer	shape	ΔE (kJ/mol)
1	C1-C2-C3-C4 -179°; C3-C4-C5-C6 -77°; C4-C5-C6-C7 -70°; C3-C4-C9-O10 176°	0.00
2	C1-C2-C3-C4 -180°; C3-C4-C5-C6 -105°; C4-C5-C6-C7 -156°; C3-C4-C9-O10 176°	1.91
3	C1-C2-C3-C4 -179°; C3-C4-C5-C6 108°; C4-C5-C6-C7 -26°; C3-C4-C9-O10 -173°	7.28
4	C1-C2-C3-C4 178°; C3-C4-C5-C6 110°; C4-C5-C6-C7 161°; C3-C4-C9-O10 -6°	7.56
5	C1-C2-C3-C4 179°; C3-C4-C5-C6 75°; C4-C5-C6-C7 70°; C3-C4-C9-O10 2°	8.30

C=C(N)c1ncc(S(C)(=O)=O)c(C(F)(F)F)c1C(F)F:

conformer	shape	ΔE (kJ/mol)
1	C1-C2-N3-H23 -19°; C1-C2-C4-N5 137°; C6-C7-S8-C9 -100°; C7-C12-C13-F14 -35°; C12-C17-C18-F19 -86°	0.00
2	C1-C2-N3-H23 -148°; C1-C2-C4-N5 138°; C6-C7-S8-C9 127°; C7-C12-C13-F14 87°; C12-C17-C18-F19 36°	5.64
3	C1-C2-N3-H23 -145°; C1-C2-C4-N5 49°; C6-C7-S8-C9 -128°; C7-C12-C13-F14 32°; C12-C17-C18-F19 82°	15.34
4	C1-C2-N3-H23 19°; C1-C2-C4-N5 -137°; C6-C7-S8-C9 -22°; C7-C12-C13-F14 150°; C12-C17-C18-F19 -35°	17.45